# Calculated geometry and vibrations of O=[N+]([O-])C[C@@H]1CN[C@@H]2c3snnc3OC[C@@H]2C1, C9H12N4O3S (isolated molecules, Å, at the energy minimum)

Harmonic vibrations (cm^-1): 28, 33, 66, 85, 108, 130, 179, 190, 237, 294, 310, 332, 368, 388, 406, 472, 493, 519, 542, 578, 607, 624, 644, 676, 714, 746, 765, 796, 853, 869, 884, 925, 936, 946, 991, 996, 1046, 1058, 1080, 1133, 1138, 1154, 1161, 1180, 1190, 1213, 1228, 1280, 1295, 1305, 1315, 1320, 1323, 1356, 1366, 1375, 1382, 1392, 1405, 1413, 1421, 1430, 1481, 1489, 1497, 1502, 1505, 1582, 1612, 2999, 3008, 3028, 3033, 3052, 3054, 3082, 3088, 3090, 3129, 3160, 3519
Zero-point energy: 6.174 eV
Entropy at 298.15 K (vibrations below 60 cm^-1 counted as 60): 502.6 J/(mol K)
Rotational constants (GHz): 1.166, 0.207, 0.186

29
C9H12N4O3S
C -1.1978 0.6660 -0.0980
H 2.1505 0.0461 0.4244
H -1.2025 -0.9337 -1.3513
H 0.7729 -2.9250 2.2783
H -1.5202 0.8250 0.9348
O 2.3931 -1.2913 3.3247
C 0.6693 1.5461 -1.5696
N -2.2130 3.3910 -2.4259
C 0.3130 1.0066 -0.1935
H 0.5385 1.7789 0.5457
N -3.4503 3.1045 -2.2062
C -1.9510 1.6016 -0.9829
C 0.4570 -1.1210 1.1238
C -1.3617 2.5673 -1.7588
O -0.0373 2.7408 -1.9028
H 1.7245 1.7992 -1.6291
H 1.6316 -2.9022 0.7065
H -1.5738 -1.8249 1.3695
N -1.5032 -0.7247 -0.4076
C 1.2998 -2.3084 1.5534
H -0.7196 -2.5906 0.0396
H 0.2593 -0.5238 2.0166
O 3.6015 -1.9772 1.6569
H 0.4451 0.7904 -2.3320
C 1.1527 -0.2429 0.0928
S -3.6224 1.7921 -1.1675
C -0.8782 -1.6382 0.5488
N 2.5373 -1.8306 2.2385
H 1.2849 -0.8210 -0.8291